Conformers of CC(=O)NC(C)(C)CF, calculated (isolated molecules, atoms numbered as in the SMILES, hydrogens last, ±0.004 eV)

{"conformer": "1", "shape": "C1-C2-N4-C5 -172°; C2-N4-C5-C6 177°; N4-C5-C8-F9 61°", "delta_e_ev": 0.000}
{"conformer": "2", "shape": "C1-C2-N4-C5 175°; C2-N4-C5-C6 -58°; N4-C5-C8-F9 176°", "delta_e_ev": 0.028}
{"conformer": "3", "shape": "C1-C2-N4-C5 -178°; C2-N4-C5-C6 -63°; N4-C5-C8-F9 180°", "delta_e_ev": 0.116}
{"conformer": "4", "shape": "C1-C2-N4-C5 -171°; C2-N4-C5-C6 -159°; N4-C5-C8-F9 -60°", "delta_e_ev": 0.206}
{"conformer": "5", "shape": "C1-C2-N4-C5 19°; C2-N4-C5-C6 -60°; N4-C5-C8-F9 -56°", "delta_e_ev": 0.246}